**Tautomeric equilibria (calculated, isolated molecules, 298.15 K, ±0.014 eV)**

tautomer A,tautomer B,ΔH (A to B) (eV),ΔG (A to B) (eV),B at equilibrium (%)
O=CCC[N+](=O)[O-],O=[N+]([O-])CC=CO,0.264,0.296,<1
O=CCC[N+](=O)[O-],O=CCC=[N+]([O-])O,0.545,0.521,<1
O=CCC[N+](=O)[O-],[O-][N+](O)=CC=CO,0.449,0.487,<1